Bond lengths and angles, computed (gas phase, atoms numbered as in the SMILES, hydrogens last)

CS(=O)(=O)[C@H](Nc1ccncc1)C(=O)O:

bond	length (Å)
C1-S2	1.762
S2=O3	1.432
S2=O4	1.429
S2-C5	1.814
C5-N6	1.429
N6-C7	1.393
C7:C8	1.393
C8:C9	1.391
C9:N10	1.331
N10:C11	1.339
C11:C12	1.383
C5-C13	1.528
C13=O14	1.197
C13-O15	1.338
C12:C7	1.397

angle	value (degrees)
C1-S2-O3	108.4
C1-S2-O4	109.4
C1-S2-C5	102.1
O3-S2-O4	120.9
O3-S2-C5	106.7
O4-S2-C5	107.7
S2-C5-N6	107.1
S2-C5-C13	108.4
N6-C5-C13	113.9
C5-N6-C7	119.4
N6-C7-C8	123.3
N6-C7-C12	119.3
C8-C7-C12	117.4
C7-C8-C9	118.6

O/N=C\O[C@H]1CCCNc2cncnc21:

bond	length (Å)
O1-N2	1.407
N2=C3	1.272
C3-O4	1.345
O4-C5	1.440
C5-C6	1.518
C6-C7	1.528
C7-C8	1.521
C8-N9	1.465
N9-C10	1.386
C10:C11	1.401
C11:N12	1.325
N12:C13	1.335
C13:N14	1.326
N14:C15	1.341
C15-C5	1.514
C15:C10	1.402

angle	value (degrees)
O1-N2-C3	110.9
N2-C3-O4	123.6
C3-O4-C5	115.3
O4-C5-C6	107.0
O4-C5-C15	111.7
C6-C5-C15	114.3
C5-C6-C7	114.2
C6-C7-C8	112.9
C7-C8-N9	112.1
C8-N9-C10	118.4
N9-C10-C11	120.2
N9-C10-C15	124.2
C11-C10-C15	115.5
C10-C11-N12	123.7

C=CC[C@](O)(C#N)OC:

bond	length (Å)
C1=C2	1.334
C2-C3	1.497
C3-C4	1.532
C4-O5	1.397
C4-C6	1.490
C6#N7	1.155
C4-O8	1.394
O8-C9	1.425

angle	value (degrees)
C1-C2-C3	123.1
C2-C3-C4	110.3
C3-C4-O5	111.9
C3-C4-C6	109.7
C3-C4-O8	106.6
O5-C4-C6	105.7
O5-C4-O8	112.8
C6-C4-O8	110.3
C4-C6-N7	177.0
C4-O8-C9	114.5

CO/C(=N\O)n1nnnc1O:

bond	length (Å)
C1-O2	1.443
O2-C3	1.314
C3=N4	1.282
N4-O5	1.399
C3-N6	1.399
N6:N7	1.371
N7:N8	1.278
N8:N9	1.368
N9:C10	1.304
C10-O11	1.317
C10:N6	1.361

angle	value (degrees)
C1-O2-C3	118.9
O2-C3-N4	131.7
O2-C3-N6	113.2
N4-C3-N6	115.0
C3-N4-O5	112.4
C3-N6-N7	123.6
C3-N6-C10	129.0
N7-N6-C10	107.4
N6-N7-N8	105.6
N7-N8-N9	112.6
N8-N9-C10	105.2
N9-C10-O11	126.4
N9-C10-N6	109.3
O11-C10-N6	124.4